Computed geometry (isolated molecules, Å, at the energy minimum)

18
C5H9N3Si
H 0.7432 -2.8583 0.2316
C 0.5647 -0.2055 -0.4172
H -0.8531 2.0781 0.3291
N -3.1314 1.4048 2.3912
C 1.4210 0.9932 -0.4509
H 0.6233 -0.7040 -2.4101
N 2.0964 1.9333 -0.4988
H -0.5670 0.3344 -2.0513
C -2.3883 1.3117 1.5108
C -0.5038 -0.0362 0.6727
N -0.0717 -0.4801 -1.7090
H 2.4113 -1.4115 1.2387
Si 1.6458 -1.7158 0.0189
H -1.9950 1.0198 -0.5039
H -0.0181 0.0951 1.6404
H -1.0937 -0.9517 0.7107
H 2.5469 -1.9638 -1.1207
C -1.4303 1.1566 0.4180
SMILES: N#CCC[C@](N)([SiH3])C#N

26
C10H10BN3O2
C 0.1356 4.2793 0.8818
C -1.1667 2.4016 -0.0042
H 2.6456 -0.5466 -2.6839
C -0.0693 2.8682 0.7224
C -0.6845 -1.3565 0.1553
C 0.0753 -2.1609 1.1443
H -0.7536 -1.1628 -1.9633
C 0.8248 1.9660 1.2957
C 0.6196 0.6012 1.1422
B 1.3885 -1.4145 -1.5017
H -0.3406 -2.7828 -1.4137
N 0.6877 -2.8332 1.8612
H 2.1466 -2.4090 0.0255
N -2.1090 -1.6634 0.2097
O 1.6968 -0.6610 -2.5885
C -0.1502 -1.7174 -1.2453
O 2.4099 -1.8739 -0.7270
C -0.4727 0.1298 0.4180
H -1.8555 3.1070 -0.4452
H -2.2642 -2.6366 -0.0198
H 1.3164 -0.0913 1.5941
H 1.6706 2.3324 1.8586
N 0.3006 5.4183 1.0105
H -2.4767 -1.5007 1.1393
H -2.2116 0.6682 -0.7112
C -1.3634 1.0386 -0.1548
SMILES: N#Cc1ccc([C@](N)(C#N)CB(O)O)cc1

25
C11H9N3O2
H 0.3197 1.9877 -0.7329
C 1.3550 -1.5298 4.1750
H -1.3171 3.7005 -3.1846
N 1.6636 -0.4891 -2.8698
H -1.3315 -1.7610 -1.5158
C -0.7823 -0.7775 1.2260
H -1.8281 -0.7346 0.9609
H 2.9700 -0.9535 2.1350
C -0.5633 1.4489 -1.0734
C 0.9560 -1.1776 2.8426
C 0.8132 -0.2965 -2.1100
C 0.1808 -0.4998 0.2555
C -0.3995 -1.1170 2.5148
C -0.2797 -0.0602 -1.1323
C -1.0184 2.0427 -2.3812
C 1.9227 -0.9002 1.8768
H -1.1421 -1.3371 3.2675
N 1.6754 -1.8123 5.2513
C 1.5320 -0.5633 0.5883
O -0.9923 3.3833 -2.3318
O -1.3796 1.4277 -3.3507
N -1.5018 -0.7635 -1.4928
H -1.7870 -0.4706 -2.4200
H -1.3520 1.6154 -0.3382
H 2.2863 -0.3624 -0.1600
SMILES: N#Cc1ccc([C@](N)(C#N)CC(=O)O)cc1

29
C14H11N3O
H -0.4274 -0.5650 -3.8087
C 2.6073 -0.2379 2.2939
C -0.0425 1.3585 -0.4798
H -3.4962 -0.0956 -0.0509
C -0.7677 -1.4188 1.3201
C 0.5294 1.0700 -2.7989
H 3.3872 0.2301 2.8670
H -0.7803 -2.2434 0.6088
C 1.2243 -0.3671 2.6424
C 2.7463 -0.8369 1.0871
N -1.8783 1.6111 2.5158
O 1.5550 -1.3294 0.6567
H 0.7321 -0.0030 3.5272
C -1.5997 -0.2724 0.6885
C 0.6688 1.7668 -1.5991
H 1.3273 2.6212 -1.5476
H -1.2694 -1.7432 2.2326
C -1.7320 0.8036 1.7001
H -1.6868 -1.2907 -1.7996
N -2.9000 -0.8224 0.3256
H 3.5843 -1.0014 0.4359
N 1.8545 1.8214 -4.8970
C 0.6337 -1.0344 1.6184
C -0.3232 -0.0326 -2.8748
C -1.0268 -0.4373 -1.7512
C -0.8907 0.2557 -0.5488
C 1.2622 1.4876 -3.9594
H 0.0687 1.9008 0.4490
H -3.3601 -1.1951 1.1468
SMILES: N#Cc1ccc([C@](N)(C#N)Cc2ccco2)cc1